**Vibrations (computed, isolated molecules, harmonic)**

**OC[C@H](NCS)c1cnon1, C5H9N3O2S**

Vibrational wavenumbers, cm⁻¹: 32, 43, 95, 128, 133, 182, 248, 278, 306, 344, 409, 458, 488, 629, 636, 670, 689, 768, 796, 831, 885, 889, 924, 942, 980, 1014, 1042, 1069, 1093, 1109, 1147, 1187, 1228, 1275, 1299, 1332, 1351, 1399, 1426, 1456, 1471, 1490, 1500, 1509, 1610, 2705, 3007, 3043, 3051, 3109, 3125, 3282, 3497, 3801
Zero-point energy: 96.4 kcal/mol
Entropy at 298.15 K (vibrations below 60 cm^-1 counted as 60): 438.6 J/(mol K)
Rotational constants (GHz): 1.493, 0.586, 0.452

**Cc1cc(NC(=O)C2CCCCC2)cc(C(=O)O)c1, C15H19NO3**

Vibrational wavenumbers, cm⁻¹: 9, 21, 26, 44, 56, 63, 115, 141, 179, 187, 216, 217, 232, 253, 278, 308, 364, 382, 391, 438, 440, 476, 503, 518, 540, 560, 568, 613, 615, 678, 695, 747, 773, 789, 802, 827, 866, 874, 906, 909, 926, 932, 943, 946, 962, 992, 1014, 1033, 1055, 1065, 1065, 1069, 1094, 1120, 1129, 1154, 1188, 1194, 1209, 1211, 1277, 1286, 1290, 1304, 1315, 1333, 1346, 1363, 1364, 1376, 1389, 1392, 1399, 1414, 1421, 1454, 1486, 1489, 1492, 1494, 1497, 1499, 1512, 1513, 1575, 1647, 1661, 1753, 1794, 3004, 3015, 3016, 3026, 3034, 3036, 3042, 3075, 3078, 3080, 3084, 3089, 3110, 3132, 3150, 3202, 3271, 3638, 3779
Zero-point energy: 201.4 kcal/mol
Entropy at 298.15 K (vibrations below 60 cm^-1 counted as 60): 577.9 J/(mol K)
Rotational constants (GHz): 0.751, 0.157, 0.137

**N[C@H](C(=O)OCC=O)C(F)(F)F, C5H6F3NO3**

Vibrational wavenumbers, cm⁻¹: 30, 51, 60, 101, 140, 156, 218, 231, 263, 296, 335, 343, 373, 467, 537, 560, 647, 685, 746, 766, 818, 860, 875, 882, 976, 1084, 1112, 1123, 1167, 1214, 1236, 1286, 1296, 1307, 1365, 1396, 1406, 1439, 1462, 1676, 1795, 1816, 2949, 3067, 3118, 3127, 3514, 3603
Zero-point energy: 77.2 kcal/mol
Entropy at 298.15 K (vibrations below 60 cm^-1 counted as 60): 457.3 J/(mol K)
Rotational constants (GHz): 1.943, 0.544, 0.500

**CC(=O)[C@H]1CCCN(CO/C=C/[C@H]2NCOC[C@H]2NO)[C@H]1Cl, C14H24ClN3O4**

Vibrational wavenumbers, cm⁻¹: 26, 28, 40, 66, 71, 79, 92, 117, 127, 150, 153, 166, 169, 205, 211, 233, 252, 259, 290, 303, 308, 329, 343, 347, 370, 387, 418, 432, 461, 468, 491, 496, 514, 554, 607, 614, 665, 696, 714, 756, 774, 794, 839, 849, 864, 899, 909, 910, 943, 943, 960, 966, 972, 986, 996, 1016, 1035, 1044, 1063, 1076, 1090, 1096, 1104, 1111, 1150, 1161, 1166, 1176, 1193, 1202, 1212, 1221, 1230, 1253, 1258, 1276, 1294, 1304, 1314, 1316, 1324, 1329, 1338, 1342, 1355, 1361, 1368, 1388, 1390, 1391, 1403, 1405, 1418, 1422, 1430, 1448, 1479, 1488, 1490, 1492, 1498, 1498, 1507, 1517, 1522, 1524, 1739, 1776, 2992, 3022, 3023, 3027, 3028, 3035, 3038, 3042, 3047, 3061, 3087, 3094, 3096, 3115, 3118, 3120, 3124, 3127, 3160, 3160, 3162, 3461, 3530, 3832
Zero-point energy: 246.1 kcal/mol
Entropy at 298.15 K (vibrations below 60 cm^-1 counted as 60): 647.2 J/(mol K)
Rotational constants (GHz): 0.522, 0.141, 0.134